Deprotonation enthalpies (calculated, gas phase, 298.15 K, ±0.5 kcal/mol)

CC(=O)C=N:

{"ion_formed": "[CH2-]C(=O)C=N", "atom": "C", "deprotonation_enthalpy_kcal_per_mol": 353.0}

O=C(OO)C1CCCC1:

{"ion_formed": "O=C(O[O-])C1CCCC1", "atom": "O", "deprotonation_enthalpy_kcal_per_mol": 354.7}
{"ion_formed": "O=C(OO)[C-]1CCCC1", "atom": "C", "deprotonation_enthalpy_kcal_per_mol": 359.9}

CC1(CC#N)OCCO1:

{"ion_formed": "CC1([CH-]C#N)OCCO1", "atom": "C", "deprotonation_enthalpy_kcal_per_mol": 366.1}

C#CC1CCCCO1:

{"ion_formed": "[C-]#CC1CCCCO1", "atom": "C", "deprotonation_enthalpy_kcal_per_mol": 373.8}

CNCCN:

{"ion_formed": "C[N-]CCN", "atom": "N", "deprotonation_enthalpy_kcal_per_mol": 386.8}
{"ion_formed": "CNCC[NH-]", "atom": "N", "deprotonation_enthalpy_kcal_per_mol": 391.5}

COC(=O)C(C)C(=O)O:

{"ion_formed": "COC(=O)[C-](C)C(=O)O", "atom": "C", "deprotonation_enthalpy_kcal_per_mol": 336.5}
{"ion_formed": "COC(=O)C(C)C(=O)[O-]", "atom": "O", "deprotonation_enthalpy_kcal_per_mol": 337.0}

O=CC1CCNC1:

{"ion_formed": "O=C[C-]1CCNC1", "atom": "C", "deprotonation_enthalpy_kcal_per_mol": 363.2}
{"ion_formed": "O=CC1CC[N-]C1", "atom": "N", "deprotonation_enthalpy_kcal_per_mol": 378.7}

C#COC1OCCC1F:

{"ion_formed": "[C-]#COC1OCCC1F", "atom": "C", "deprotonation_enthalpy_kcal_per_mol": 373.7}